Conformers (computed, gas phase, atoms numbered as in the SMILES, hydrogens last, ±0.1 kcal/mol)

Fc1ccc(/C=C\C=N/Cl)cc1:

conformer  shape                               energy above the lowest (kcal/mol)
1          C4-C5-C6-C7 145°; C6-C7-C8-N9 168°  0.00
2          C4-C5-C6-C7 91°; C6-C7-C8-N9 180°   2.00

19
Fc1ccc(/C=C\C=N/Cl)cc1 conformer 1, 0.00 kcal/mol
F -0.647 0.478 -4.101
C -0.647 0.292 -2.774
C -1.500 -0.654 -2.233
C -1.498 -0.834 -0.858
C -0.642 -0.098 -0.032
C -0.673 -0.334 1.416
C 0.366 -0.300 2.272
C 1.752 -0.163 1.865
N 2.793 0.094 2.573
Cl 2.468 0.423 4.247
C 0.186 0.866 -0.617
C 0.191 1.065 -1.992
H -2.148 -1.225 -2.881
H -2.162 -1.566 -0.417
H -1.648 -0.564 1.829
H 0.181 -0.438 3.327
H 2.002 -0.345 0.823
H 0.807 1.491 0.008
H 0.820 1.811 -2.453

19
Fc1ccc(/C=C\C=N/Cl)cc1 conformer 2, 2.00 kcal/mol
F 3.600 -1.938 0.667
C 2.537 -1.220 0.277
C 1.643 -1.783 -0.616
C 0.545 -1.031 -1.018
C 0.346 0.261 -0.531
C -0.821 1.062 -0.978
C -2.017 1.079 -0.371
C -2.290 0.294 0.822
N -3.362 0.204 1.521
Cl -4.693 1.168 0.956
C 1.270 0.796 0.368
C 2.373 0.057 0.780
H 1.809 -2.785 -0.981
H -0.166 -1.455 -1.713
H -0.687 1.674 -1.863
H -2.815 1.691 -0.764
H -1.488 -0.325 1.215
H 1.123 1.796 0.752
H 3.093 0.455 1.479

O=C(Nc1nncs1)N[C@@H]1CS[C@@H]2CCCCC[C@@H]12:

conformer  shape                                                                                                     energy above the lowest (kcal/mol)
1          O1-C2-N3-C4 -178°; C2-N3-C4-N5 -2°; O1-C2-N9-C10 1°; C2-N9-C10-C11 -113°; hydrogen bond N9-H···N5 1.94 Å  0.00
2          O1-C2-N3-C4 -179°; C2-N3-C4-N5 -2°; O1-C2-N9-C10 0°; C2-N9-C10-C11 64°; hydrogen bond N9-H···N5 1.93 Å    0.39
3          O1-C2-N3-C4 2°; C2-N3-C4-N5 177°; O1-C2-N9-C10 12°; C2-N9-C10-C11 -171°                                   0.78
4          O1-C2-N3-C4 -180°; C2-N3-C4-N5 2°; O1-C2-N9-C10 4°; C2-N9-C10-C11 -169°; hydrogen bond N9-H···N5 1.97 Å   1.15
5          O1-C2-N3-C4 0°; C2-N3-C4-N5 -178°; O1-C2-N9-C10 -9°; C2-N9-C10-C11 -79°                                   1.71

O=C(Nc1nncs1)N[C@@H]1CS[C@@H]2CCCCC[C@H]12:

conformer  shape                                                                                                     energy above the lowest (kcal/mol)
1          O1-C2-N3-C4 -178°; C2-N3-C4-N5 1°; O1-C2-N9-C10 3°; C2-N9-C10-C11 -158°; hydrogen bond N9-H···N5 1.94 Å   0.00
2          O1-C2-N3-C4 0°; C2-N3-C4-N5 178°; O1-C2-N9-C10 7°; C2-N9-C10-C11 -167°                                    0.50
3          O1-C2-N3-C4 1°; C2-N3-C4-N5 -179°; O1-C2-N9-C10 -10°; C2-N9-C10-C11 -81°                                  1.30
4          O1-C2-N3-C4 -176°; C2-N3-C4-N5 -2°; O1-C2-N9-C10 3°; C2-N9-C10-C11 -157°; hydrogen bond N9-H···N5 1.94 Å  1.64

N[C@@]1(NC(=O)[C@@H](Br)C(=O)O)CCCN1:

conformer  shape                                                                                                                                                       energy above the lowest (kcal/mol)
1          H15-N1-C2-N3 50°; N1-C2-N3-C4 55°; C2-N3-C4-O5 6°; N3-C4-C6-Br7 94°; C4-C6-C8-O9 149°; hydrogen bond O10-H···O5 1.72 Å                                      0.00
2          H15-N1-C2-N3 50°; N1-C2-N3-C4 56°; C2-N3-C4-O5 3°; N3-C4-C6-Br7 -5°; C4-C6-C8-O9 132°                                                                       1.25
3          H15-N1-C2-N3 -65°; N1-C2-N3-C4 60°; C2-N3-C4-O5 8°; N3-C4-C6-Br7 -21°; C4-C6-C8-O9 -34°                                                                     1.36
4          H15-N1-C2-N3 -149°; N1-C2-N3-C4 179°; C2-N3-C4-O5 7°; N3-C4-C6-Br7 94°; C4-C6-C8-O9 149°; hydrogen bond O10-H···O5 1.73 Å; hydrogen bond N14-H···O5 2.22 Å  2.01
5          H15-N1-C2-N3 60°; N1-C2-N3-C4 63°; C2-N3-C4-O5 4°; N3-C4-C6-Br7 -82°; C4-C6-C8-O9 -35°; hydrogen bond N3-H···O9 2.02 Å                                      2.99

CO[C@@H]1CCC[C@@H]([C@@](CCn2cnnn2)([C@@H](F)CS)P(C)C)CC1:

conformer  shape                                                                                             energy above the lowest (kcal/mol)
1          C1-O2-C3-C4 -70°; C6-C7-C8-C9 177°; C7-C8-C9-C10 52°; C8-C9-C10-N11 85°; C9-C10-N11-C12 44°       0.00
2          C1-O2-C3-C4 -69°; C6-C7-C8-C9 -166°; C7-C8-C9-C10 -68°; C8-C9-C10-N11 -164°; C9-C10-N11-C12 -90°  2.08
3          C1-O2-C3-C4 -80°; C6-C7-C8-C9 -35°; C7-C8-C9-C10 -61°; C8-C9-C10-N11 -97°; C9-C10-N11-C12 120°    2.20
4          C1-O2-C3-C4 -80°; C6-C7-C8-C9 81°; C7-C8-C9-C10 -59°; C8-C9-C10-N11 -173°; C9-C10-N11-C12 100°    2.99
5          C1-O2-C3-C4 -77°; C6-C7-C8-C9 89°; C7-C8-C9-C10 -55°; C8-C9-C10-N11 -85°; C9-C10-N11-C12 109°     3.24

CO[C@@H]1CCC[C@@H]([C@@](CCn2cnnn2)([C@H](F)CS)P(C)C)CC1:

conformer  shape                                                                                           energy above the lowest (kcal/mol)
1          C1-O2-C3-C4 -161°; C6-C7-C8-C9 -60°; C7-C8-C9-C10 -53°; C8-C9-C10-N11 172°; C9-C10-N11-C12 94°  0.00
2          C1-O2-C3-C4 -68°; C6-C7-C8-C9 -62°; C7-C8-C9-C10 -56°; C8-C9-C10-N11 167°; C9-C10-N11-C12 94°   1.55
3          C1-O2-C3-C4 -66°; C6-C7-C8-C9 166°; C7-C8-C9-C10 49°; C8-C9-C10-N11 108°; C9-C10-N11-C12 -114°  2.06
4          C1-O2-C3-C4 -66°; C6-C7-C8-C9 64°; C7-C8-C9-C10 -87°; C8-C9-C10-N11 -86°; C9-C10-N11-C12 129°   2.37
5          C1-O2-C3-C4 67°; C6-C7-C8-C9 180°; C7-C8-C9-C10 55°; C8-C9-C10-N11 176°; C9-C10-N11-C12 107°    2.78